Bond dissociation enthalpy by substituent, calculated (isolated molecules, 298.15 K, machine-learned potential, ±0.02 eV)

| substituent | molecule | product | bond dissociation enthalpy (eV) |
| --- | --- | --- | --- |
| bromo | CC(C)(Br)CS(C)(=O)=O | [CH2]C(C)(Br)CS(C)(=O)=O + [H] | 4.318 |
| methylsulfonyl | CC(C)(CS(C)(=O)=O)S(C)(=O)=O | [CH2]C(C)(CS(C)(=O)=O)S(C)(=O)=O + [H] | 4.378 |
| dimethylamino | CN(C)C(C)(C)CS(C)(=O)=O | [CH2]C(C)(CS(C)(=O)=O)N(C)C + [H] | 4.438 |
| trifluoromethyl | CC(C)(CS(C)(=O)=O)C(F)(F)F | [CH2]C(C)(CS(C)(=O)=O)C(F)(F)F + [H] | 4.467 |
| methoxycarbonyl | COC(=O)C(C)(C)CS(C)(=O)=O | [CH2]C(C)(CS(C)(=O)=O)C(=O)OC + [H] | 4.469 |